Bond dissociation enthalpy by substituent (computed, isolated molecules, 298.15 K, machine-learned potential, ±1.8 kJ/mol)

substituent	molecule	product	bond dissociation enthalpy (kJ/mol)
tert-butyl	CC(CS)CC(C)(C)C	[CH3] + CC(C)(C)C[CH]CS	355.9
methyl	CCC(C)CS	CC[CH]CS + [CH3]	364.0
methylthio	CSCC(C)CS	CSC[CH]CS + [CH3]	364.2
benzyl	CC(CS)CCc1ccccc1	[CH3] + SC[CH]CCc1ccccc1	365.7
trifluoromethyl	CC(CS)CC(F)(F)F	[CH3] + FC(F)(F)C[CH]CS	367.0
carbamoyl	CC(CS)CC(N)=O	[CH3] + NC(=O)C[CH]CS	369.4
fluoro	CC(CF)CS	[CH3] + FC[CH]CS	372.1
nitro	CC(CS)C[N+](=O)[O-]	[CH3] + O=[N+]([O-])C[CH]CS	372.6

substituent	molecule	product	bond dissociation enthalpy (kJ/mol)
dimethylamino	CC(Br)CN(C)C	C[CH]Br + [CH2]N(C)C	336.8
amino	CC(Br)CN	C[CH]Br + [CH2]N	347.1
carboxy	CC(Br)CC(=O)O	C[CH]Br + [CH2]C(=O)O	355.0
methyl	CCC(C)Br	[CH2]C + C[CH]Br	371.7
bromo	CC(Br)CBr	C[CH]Br + [CH2]Br	372.8
ethyl	CCCC(C)Br	[CH2]CC + C[CH]Br	373.0
isopropyl	CC(C)CC(C)Br	[CH2]C(C)C + C[CH]Br	373.8
trifluoromethyl	CC(Br)CC(F)(F)F	C[CH]Br + [CH2]C(F)(F)F	376.1

substituent	molecule	product	bond dissociation enthalpy (kJ/mol)
benzyl	OCNc1cccc(Cc2ccccc2)c1	O[CH]Nc1cccc(Cc2ccccc2)c1 + [H]	392.3
bromo	OCNc1cccc(Br)c1	O[CH]Nc1cccc(Br)c1 + [H]	392.7
methoxy	COc1cccc(NCO)c1	COc1cccc(N[CH]O)c1 + [H]	392.8
methylthio	CSc1cccc(NCO)c1	CSc1cccc(N[CH]O)c1 + [H]	393.2
methyl	Cc1cccc(NCO)c1	Cc1cccc(N[CH]O)c1 + [H]	393.5
isopropyl	CC(C)c1cccc(NCO)c1	CC(C)c1cccc(N[CH]O)c1 + [H]	393.9
aminomethyl	NCc1cccc(NCO)c1	NCc1cccc(N[CH]O)c1 + [H]	394.8
formyl	O=Cc1cccc(NCO)c1	O=Cc1cccc(N[CH]O)c1 + [H]	395.3